# Geometry and vibrations of Cl[C@H]1CCC[C@H](CC[C@@H]2CCCCCSC2)[C@@H]2CCC[C@@H]21, C19H33ClS (calculated, gas phase, Å, at the energy minimum)

54
Cl[C@H]1CCC[C@H](CC[C@@H]2CCCCCSC2)[C@@H]2CCC[C@@H]21
Cl -5.16 -3.59 -0.42
C -3.54 -2.81 -0.65
C -3.63 -1.84 -1.83
C -2.31 -1.71 -2.59
C -1.07 -1.63 -1.69
C -1.25 -0.70 -0.49
C 0.07 0.02 -0.19
C -0.01 1.03 0.95
C 1.20 1.96 1.11
C 1.38 2.90 -0.08
C 2.49 3.93 0.15
C 3.47 4.07 -1.01
C 4.09 2.76 -1.51
C 4.59 1.81 -0.41
S 3.45 0.48 0.09
C 2.49 1.19 1.45
C -1.79 -1.41 0.75
C -0.84 -2.41 1.42
C -1.72 -3.00 2.51
C -3.06 -3.23 1.80
C -3.16 -2.17 0.68
H -2.87 -3.64 -0.89
H -4.40 -2.18 -2.51
H -3.96 -0.87 -1.45
H -2.36 -0.82 -3.21
H -2.21 -2.56 -3.27
H -0.80 -2.63 -1.34
H -0.23 -1.30 -2.30
H -1.97 0.08 -0.77
H 0.38 0.53 -1.11
H 0.85 -0.72 0.01
H -0.89 1.65 0.80
H -0.16 0.50 1.89
H 0.99 2.58 1.99
H 1.60 2.31 -0.96
H 0.43 3.40 -0.27
H 3.06 3.67 1.04
H 2.06 4.91 0.36
H 2.97 4.55 -1.86
H 4.27 4.74 -0.71
H 4.93 3.01 -2.15
H 3.38 2.21 -2.13
H 5.45 1.26 -0.78
H 4.91 2.34 0.48
H 3.18 1.81 2.02
H 2.24 0.34 2.09
H -1.97 -0.63 1.50
H 0.06 -1.94 1.80
H -0.54 -3.19 0.71
H -1.84 -2.28 3.32
H -1.32 -3.92 2.94
H -3.07 -4.23 1.35
H -3.91 -3.20 2.48
H -3.96 -1.46 0.89

Frequencies (harmonic, cm-1): 15, 30, 42, 66, 70, 87, 124, 138, 164, 173, 185, 201, 207, 220, 221, 241, 274, 288, 304, 328, 330, 348, 356, 379, 404, 409, 462, 485, 501, 513, 561, 597, 615, 640, 646, 708, 726, 741, 765, 786, 805, 815, 833, 844, 852, 880, 891, 910, 911, 918, 935, 945, 959, 971, 989, 1001, 1017, 1034, 1043, 1053, 1061, 1062, 1072, 1086, 1095, 1107, 1116, 1123, 1130, 1149, 1161, 1170, 1178, 1193, 1199, 1208, 1221, 1234, 1239, 1245, 1254, 1260, 1273, 1276, 1288, 1300, 1304, 1308, 1316, 1319, 1321, 1325, 1333, 1343, 1346, 1347, 1354, 1368, 1376, 1381, 1386, 1387, 1390, 1394, 1395, 1406, 1410, 1413, 1421, 1459, 1462, 1483, 1487, 1489, 1492, 1494, 1496, 1500, 1505, 1509, 1510, 1514, 1515, 2986, 2986, 3006, 3014, 3022, 3028, 3031, 3034, 3037, 3039, 3039, 3041, 3041, 3044, 3046, 3047, 3048, 3049, 3050, 3060, 3064, 3073, 3076, 3079, 3083, 3086, 3093, 3095, 3097, 3099, 3100, 3106, 3115
Zero-point energy: 1296 kJ/mol
Entropy at 298.15 K (vibrations below 60 cm^-1 counted as 60): 627.2 J/(mol K)
Rotational constants (GHz): 0.590, 0.102, 0.097